## Conformers, computed (gas phase, atoms numbered as in the SMILES, hydrogens last, ±0.004 eV)

### C#Cc1cnc(F)cc1C(=O)O[C@H]1COC[C@H]1Cc1ccccc1

conformer: shape | energy above the lowest (eV)
1: C8-C9-C10-O11 -171°; C9-C10-O12-C13 174°; C10-O12-C13-C14 166°; C16-C17-C18-C19 180°; C17-C18-C19-C20 51° | 0.000
2: C8-C9-C10-O11 -144°; C9-C10-O12-C13 176°; C10-O12-C13-C14 95°; C16-C17-C18-C19 173°; C17-C18-C19-C20 -105° | 0.000
3: C8-C9-C10-O11 42°; C9-C10-O12-C13 -174°; C10-O12-C13-C14 84°; C16-C17-C18-C19 -64°; C17-C18-C19-C20 96° | 0.005
4: C8-C9-C10-O11 -23°; C9-C10-O12-C13 178°; C10-O12-C13-C14 151°; C16-C17-C18-C19 -60°; C17-C18-C19-C20 102° | 0.013

### C#Cc1cnc(N(CC)c2ccccc2)c(O[C@H](C)CO)n1

1: N5-C6-N7-C8 9°; C6-N7-C8-C9 -83°; C6-N7-C10-C11 -141°; C6-C16-O17-C18 179°; C16-O17-C18-C19 -153° | 0.000
2: N5-C6-N7-C8 -2°; C6-N7-C8-C9 -162°; C6-N7-C10-C11 132°; C6-C16-O17-C18 175°; C16-O17-C18-C19 -76° | 0.053
3: N5-C6-N7-C8 3°; C6-N7-C8-C9 164°; C6-N7-C10-C11 52°; C6-C16-O17-C18 -177°; C16-O17-C18-C19 -156° | 0.056
4: N5-C6-N7-C8 -11°; C6-N7-C8-C9 -73°; C6-N7-C10-C11 -36°; C6-C16-O17-C18 180°; C16-O17-C18-C19 -153° | 0.095
5: N5-C6-N7-C8 -12°; C6-N7-C8-C9 -73°; C6-N7-C10-C11 146°; C6-C16-O17-C18 177°; C16-O17-C18-C19 -154° | 0.176

### C#Cc1cnc(N)c(C(C)=O)c1

1: N5-C6-N7-H15 1°; C6-C8-C9-C10 -180°; hydrogen bond N7-H···O11 1.91 Å | 0.000
2: N5-C6-N7-H15 14°; C6-C8-C9-C10 -20° | 0.317